**Tautomers, calculated (isolated molecules, 298.15 K, machine-learned potential, ±0.4 kcal/mol)**

tautomer A	tautomer B	ΔH (A to B) (kcal/mol)	ΔG (A to B) (kcal/mol)
CC(O)=CC(N)CCc1ccccc1	CC(=O)CC(N)CCc1ccccc1	-7.4	-8.6
C=C(O)CC(N)CCc1ccccc1	CC(=O)CC(N)CCc1ccccc1	-10.1	-11.5
CC(O)=CC(N)CO	CC(=O)CC(N)CO	-7.7	-8.6
C=C(O)CC(N)CO	CC(=O)CC(N)CO	-11.4	-12.3
CC(O)=CC(N)CS	CC(=O)CC(N)CS	-6.3	-7.5
C=C(O)CC(N)CS	CC(=O)CC(N)CS	-11.1	-11.6